**Deprotonation enthalpies (calculated, gas phase, 298.15 K, from a machine-learned potential, ±2 kJ/mol)**

**NC(=O)c1cccc(S(=O)(=O)NCO)c1**

{"ion_formed": "NC(=O)c1cccc(S(=O)(=O)[N-]CO)c1", "atom": "N", "deprotonation_enthalpy_kj_per_mol": 1394}
{"ion_formed": "[NH-]C(=O)c1cccc(S(=O)(=O)NCO)c1", "atom": "N", "deprotonation_enthalpy_kj_per_mol": 1441}

**OCCC1C=CCCC1c1ccco1**

{"ion_formed": "[O-]CCC1C=CCCC1c1ccco1", "atom": "O", "deprotonation_enthalpy_kj_per_mol": 1545}